Electron affinities of radicals (calculated, gas phase, 298.15 K, machine-learned potential, ±0.5 kcal/mol)

| radical | anion | electron affinity (kcal/mol) |
| --- | --- | --- |
| CC(C)[C](O)C(=O)OCCO | CC(C)[C-](O)C(=O)OCCO | 36.6 |
| CC(C)C([O])C(=O)OCCO | CC(C)C([O-])C(=O)OCCO | 59.6 |
| CC(C)C(O)C(=O)OCC[O] | CC(C)C(O)C(=O)OCC[O-] | 57.6 |
| CC(C)[C](O)C(=O)OCF | CC(C)[C-](O)C(=O)OCF | 35.3 |
| CC(C)C([O])C(=O)OCF | CC(C)C([O-])C(=O)OCF | 59.5 |
| CC(C)[C](O)C(=O)OCN(C)C | CC(C)[C-](O)C(=O)OCN(C)C | 30.0 |
| CC(C)C([O])C(=O)OCN(C)C | CC(C)C([O-])C(=O)OCN(C)C | 59.4 |
| CC(C)[C](O)C(=O)OCO | CC(C)[C-](O)C(=O)OCO | 37.3 |
| CC(C)C([O])C(=O)OCO | CC(C)C([O-])C(=O)OCO | 58.8 |
| CC(C)[C](O)C(=O)OCc1ccccc1 | CC(C)[C-](O)C(=O)OCc1ccccc1 | 31.8 |
| CC(C)C([O])C(=O)OCc1ccccc1 | CC(C)C([O-])C(=O)OCc1ccccc1 | 59.9 |
| C[C](O)C(=O)OCC(C)C | C[C-](O)C(=O)OCC(C)C | 26.5 |
| CC(C)COC(=O)C(C)[O] | CC(C)COC(=O)C(C)[O-] | 56.6 |
| CC(C)COC(=O)[C](O)Br | CC(C)COC(=O)[C-](O)Br | 39.5 |
| CC(C)COC(=O)[C](O)C#N | CC(C)COC(=O)[C-](O)C#N | 55.5 |
| CC(C)COC(=O)C([O])C#N | CC(C)COC(=O)C([O-])C#N | 77.1 |